## Vibrations, computed (isolated molecules, harmonic)

### NCCC(=O)c1nc[nH]n1, C5H8N4O

Harmonic vibrations (cm^-1): 46, 48, 132, 167, 199, 262, 306, 340, 447, 498, 545, 591, 688, 719, 751, 869, 872, 904, 922, 973, 998, 1057, 1070, 1114, 1125, 1184, 1198, 1225, 1297, 1348, 1355, 1389, 1432, 1442, 1476, 1483, 1509, 1540, 1659, 1765, 3004, 3048, 3086, 3093, 3272, 3510, 3594, 3667
Zero-point energy: 3.919 eV
Entropy at 298.15 K (vibrations below 60 cm^-1 counted as 60): 400.3 J/(mol K)
Rotational constants (GHz): 3.966, 0.723, 0.641

### NCC[C@@H](C/C=N/O)n1nnnc1[N+](=O)[O-], C6H11N7O3

Harmonic vibrations (cm^-1): 44, 49, 68, 93, 102, 115, 145, 157, 179, 190, 217, 271, 290, 301, 324, 361, 419, 436, 438, 453, 532, 579, 639, 677, 712, 730, 773, 798, 835, 849, 885, 911, 955, 982, 1000, 1026, 1040, 1096, 1097, 1108, 1121, 1154, 1188, 1218, 1243, 1264, 1294, 1303, 1325, 1378, 1380, 1393, 1402, 1410, 1428, 1455, 1469, 1482, 1502, 1515, 1530, 1616, 1669, 1711, 3037, 3043, 3051, 3082, 3088, 3097, 3132, 3135, 3517, 3609, 3809
Zero-point energy: 5.637 eV
Entropy at 298.15 K (vibrations below 60 cm^-1 counted as 60): 520.6 J/(mol K)
Rotational constants (GHz): 0.654, 0.472, 0.432

### NCC[C@@H](C/C=N\O)n1nnnc1[N+](=O)[O-], C6H11N7O3

Harmonic vibrations (cm^-1): 20, 41, 50, 63, 91, 108, 139, 164, 199, 220, 250, 252, 279, 321, 337, 378, 431, 442, 448, 529, 569, 613, 652, 693, 724, 729, 775, 835, 849, 872, 879, 918, 924, 948, 1011, 1013, 1024, 1054, 1084, 1119, 1132, 1166, 1191, 1222, 1255, 1282, 1298, 1315, 1329, 1345, 1372, 1382, 1385, 1393, 1413, 1434, 1477, 1489, 1502, 1517, 1522, 1617, 1661, 1705, 3012, 3054, 3074, 3080, 3104, 3131, 3154, 3204, 3506, 3593, 3845
Zero-point energy: 5.654 eV
Entropy at 298.15 K (vibrations below 60 cm^-1 counted as 60): 521.5 J/(mol K)
Rotational constants (GHz): 0.688, 0.436, 0.394

### NCC[C@@H](F)OC1CCCCC1, C9H18FNO

Harmonic vibrations (cm^-1): 20, 46, 76, 86, 133, 189, 223, 249, 260, 268, 298, 348, 414, 437, 464, 489, 546, 577, 625, 795, 799, 815, 862, 865, 906, 908, 933, 945, 962, 989, 1018, 1051, 1068, 1080, 1093, 1111, 1127, 1135, 1174, 1194, 1203, 1221, 1277, 1289, 1289, 1300, 1327, 1340, 1346, 1361, 1372, 1386, 1387, 1392, 1398, 1416, 1430, 1455, 1479, 1489, 1493, 1495, 1501, 1515, 1522, 1661, 2991, 3002, 3018, 3020, 3025, 3033, 3039, 3054, 3069, 3077, 3078, 3082, 3089, 3095, 3111, 3114, 3505, 3594
Zero-point energy: 7.372 eV
Entropy at 298.15 K (vibrations below 60 cm^-1 counted as 60): 466.4 J/(mol K)
Rotational constants (GHz): 2.310, 0.388, 0.361

### NCC[C@@](O)(CCO)n1c(F)nnc1[N+](=O)[O-], C7H12FN5O4

Harmonic vibrations (cm^-1): 41, 44, 53, 63, 81, 135, 142, 171, 180, 240, 250, 265, 287, 316, 328, 356, 388, 398, 404, 446, 477, 500, 512, 561, 602, 634, 685, 714, 754, 770, 834, 852, 869, 872, 894, 930, 962, 992, 1014, 1039, 1077, 1086, 1092, 1114, 1129, 1169, 1192, 1217, 1258, 1272, 1326, 1336, 1347, 1383, 1391, 1397, 1421, 1434, 1454, 1474, 1484, 1498, 1517, 1521, 1527, 1541, 1601, 1607, 1659, 3004, 3039, 3058, 3064, 3094, 3104, 3126, 3132, 3365, 3506, 3593, 3813
Zero-point energy: 6.105 eV
Entropy at 298.15 K (vibrations below 60 cm^-1 counted as 60): 534.0 J/(mol K)
Rotational constants (GHz): 0.590, 0.418, 0.389

### NCC[C@@H](O[C@](N)(Oc1nnsn1)C(=O)Oc1ncn[nH]1)B(O)O, C8H13BN8O6S

Harmonic vibrations (cm^-1): 14, 29, 33, 36, 47, 51, 66, 68, 94, 108, 125, 132, 161, 175, 198, 224, 260, 292, 304, 306, 321, 331, 345, 359, 380, 407, 431, 457, 486, 505, 545, 547, 574, 588, 621, 637, 658, 688, 693, 711, 733, 754, 772, 776, 799, 817, 852, 864, 890, 891, 904, 910, 949, 970, 983, 993, 997, 1032, 1059, 1059, 1066, 1089, 1102, 1118, 1123, 1141, 1196, 1213, 1222, 1229, 1248, 1278, 1298, 1300, 1317, 1340, 1362, 1378, 1386, 1399, 1417, 1430, 1444, 1485, 1501, 1515, 1539, 1545, 1595, 1642, 1658, 1840, 3002, 3029, 3036, 3086, 3098, 3281, 3423, 3494, 3554, 3579, 3659, 3672, 3746
Zero-point energy: 7.320 eV
Entropy at 298.15 K (vibrations below 60 cm^-1 counted as 60): 668.6 J/(mol K)
Rotational constants (GHz): 0.276, 0.169, 0.114